**Computed enthalpies of isomers (isolated molecules, 298.15 K)**

**C8H15NO (±0.8 kJ/mol)**

isomer                         enthalpy above the lowest of these (kJ/mol)
ON[C@@H]1CCC[C@H]2CC[C@H]21    0
ON[C@@H]1CCC[C@@H]2CC[C@@H]21  1
ON[C@@H]1CCC[C@@H]2CC[C@H]21   18
ON[C@@H]1CCC[C@H]2CC[C@@H]21   24

**C14H25FN4O (±4 kJ/mol)**

isomer                                                   enthalpy above the lowest of these (kJ/mol)
NC[C@@H]1NC[C@@H]2CCC[C@@H]2N1C(=O)N[C@H]1CC[C@H](F)C1   0
C[C@@H](c1nc(F)c[nH]1)[C@@H]1CCC[C@@H](N(C)C)C[C@@H]1NO  247

**C10H10N2 (±2 kJ/mol)**

isomer                  enthalpy above the lowest of these (kJ/mol)
C/N=C(\C)c1ccc(C#N)cc1  0
CC#CCC(=N)c1ccncc1      131

**C8H9NO4 (±2 kJ/mol)**

isomer                        enthalpy above the lowest of these (kJ/mol)
C=C[C@@H](CC#N)OC(=O)CC(=O)O  0
NC(=O)CC(=O)[C@@H](O)c1ccco1  18
CC(=O)OCOC(=O)/C=C/CC#N       18
CC(=O)OC[C@@H](N=O)c1ccco1    258

**C8H10O2Si (±0.9 kJ/mol)**

isomer                         enthalpy above the lowest of these (kJ/mol)
O=C[C@@H]([SiH3])/C=C\c1ccco1  0
O=C[C@@H]([SiH3])/C=C/c1ccco1  2

**C10H17OP (±0.9 kJ/mol)**

isomer                          enthalpy above the lowest of these (kJ/mol)
CC(=O)[C@@H]1CCC=C[C@H]1P(C)C   0
CC(=O)[C@@H]1CCC=C[C@@H]1P(C)C  7

**C14H23F2O3PS (±1.3 kJ/mol)**

isomer                                                         enthalpy above the lowest of these (kJ/mol)
C=C[C@@H](S[C@]1(C)[C@@H](F)COC[C@@]1(F)[C@H](O)C(C)=O)P(C)C   0
C=C[C@@H](S[C@@]1(C)[C@H](F)COC[C@]1(F)[C@H](O)C(C)=O)P(C)C    10
C=C[C@@H](S[C@]1(C)[C@@H](F)COC[C@@]1(F)[C@@H](O)C(C)=O)P(C)C  17
C=C[C@@H](S[C@@]1(C)[C@@H](F)COC[C@@]1(F)[C@H](O)C(C)=O)P(C)C  28

**C5H10O3 (±0.8 kJ/mol)**

isomer                         enthalpy above the lowest of these (kJ/mol)
C[C@@H](O)[C@H](O)[C@@H]1CO1   0
C[C@@H](O)[C@H](O)[C@H]1CO1    1
C[C@@H](O)[C@@H](O)[C@@H]1CO1  2
C[C@@H](O)[C@@H](O)[C@H]1CO1   2